# Bonds broken and formed, calculated (gas phase, 298.15 K, bond dissociation enthalpies in kcal/mol, ±0.5 kcal/mol)

NC(=O)CC=NCCc1ccccc1 + Br → Brc1ccccc1 + CCN=CCC(N)=O; broken C-C in NC(=O)CC=NCCc1ccccc1 105.1, Br-H in Br 87.2; formed C-Br in Brc1ccccc1 82.1, C-H in CCN=CCC(N)=O 102.4; ΔH 192.3 - 184.5 = 7.8 kcal/mol

COC1CC(Br)CO1 + O → COC1CC(O)CO1 + Br; broken C-Br in COC1CC(Br)CO1 68.5, O-H in O 118.6; formed C-O in COC1CC(O)CO1 96.0, Br-H in Br 87.2; ΔH 187.1 - 183.2 = 3.9 kcal/mol